Computed forces (eV/Å, ±0.009) and positions (Å), a distorted molecule. Atoms in the order of the SMILES, hydrogens last

C=CC(C=C)O/C=C\NC(C)=O

Energy above the relaxed shape: 5.608 eV

atom Fx Fy Fz x y z
C1 -10.428 -20.455 2.933 -2.989 0.408 0.999
C2 12.731 22.670 -4.545 -2.525 1.396 0.769
C3 -1.787 1.131 3.197 -1.084 1.664 0.007
C4 -0.752 0.020 -1.121 -0.064 2.295 1.017
C5 3.815 -6.351 9.185 0.401 3.559 0.731
O6 2.007 -1.552 -3.016 -0.648 0.426 -0.317
C7 -4.857 7.031 0.889 0.356 0.439 -1.344
C8 5.936 -5.710 -2.207 1.152 -0.490 -1.445
N9 -0.220 -1.170 0.381 1.056 -1.571 -0.608
C10 5.615 -3.215 -1.080 1.802 -2.655 -0.767
C11 1.278 1.581 -5.293 1.606 -3.916 0.334
O12 -4.137 0.443 2.750 2.822 -2.720 -1.584
H13 0.732 -0.572 0.120 -3.985 0.388 1.477
H14 -0.466 0.987 1.089 -2.638 -0.532 0.462
H15 -0.749 -1.220 -0.313 -2.718 2.423 1.190
H16 -0.175 -0.634 0.057 -1.195 2.393 -0.818
H17 -0.475 2.180 -1.796 0.255 1.538 1.875
H18 -1.819 0.231 -2.016 1.245 3.820 1.526
H19 -1.669 3.911 -5.231 0.209 4.140 0.005
H20 -0.798 -0.624 0.701 0.513 1.349 -1.963
H21 -1.495 0.476 1.307 1.990 -0.616 -2.217
H22 -0.501 0.336 0.398 0.275 -1.667 -0.002
H23 -1.153 -0.411 0.136 2.559 -3.909 0.889
H24 1.347 0.361 0.822 1.362 -4.763 -0.369
H25 -1.981 0.555 2.653 0.647 -3.728 0.631

Bond to hydrogen, length, relaxed length, force on H away from its neighbour:
C1–H13 1.105 1.080 -0.598
C1–H14 1.138 1.079 -1.473
C2–H15 1.127 1.084 -1.101
C3–H16 1.107 1.098 -0.443
C4–H17 1.188 1.083 -2.814
C5–H18 1.188 1.080 -2.590
C5–H19 0.949 1.083 6.731
C7–H20 1.112 1.080 -1.014
C8–H21 1.146 1.076 -2.025
N9–H22 0.993 1.004 0.604
C11–H23 1.103 1.088 -0.931
C11–H24 1.127 1.088 -1.075
C11–H25 1.021 1.087 2.734